Bonds broken and formed, calculated (isolated molecules, 298.15 K, bond dissociation enthalpies in kJ/mol, ±2 kJ/mol)

C=Cc1ccc[nH]1 + Cl (hydrogen chloride) → C=Cc1ccc(Cl)[nH]1 + [H][H] (hydrogen)
Broken: C-H in C=Cc1ccc[nH]1 500.5, Cl-H in Cl (hydrogen chloride) 431.1
Formed: C-Cl in C=Cc1ccc(Cl)[nH]1 425.3, H-H in [H][H] (hydrogen) 435.4
ΔH = 931.6 - 860.7 = 70.9 kJ/mol

CC(C)c1ccc[nH]1 + Cl (hydrogen chloride) → Clc1ccc[nH]1 + CCC (propane)
Broken: C-C in CC(C)c1ccc[nH]1 452.8, Cl-H in Cl (hydrogen chloride) 431.1
Formed: C-Cl in Clc1ccc[nH]1 425.3, C-H in CCC (propane) 411.8
ΔH = 883.9 - 837.1 = 46.8 kJ/mol